Isomers, computed (isolated molecules, 298.15 K):

**C6H9ClN4O (±0.02 eV)**

isomer: ΔH relative to the lowest isomer listed (eV)
CC(C)n1nc(/C=N\O)nc1Cl: 1.689
COc1nnc(Cl)c(N(C)C)n1: 1.479
CC(=O)Nc1nn(C)c(Cl)c1N: 0.000

**C10H13F3O (±0.01 eV)**

C=C/C=C(/C(=O)C(F)(F)F)C(C)(C)C: 0.117
C=C/C=C(\C(=O)C(F)(F)F)C(C)(C)C: 0.000

**C5H12O2S3 (±0.02 eV)**

COCCSSC[S@@](C)=O: 1.116
CCCSSCS(C)(=O)=O: 0.000

**C12H9F3O2 (±0.012 eV)**

C=C(/C=C\C(=O)O)c1ccc(C(F)(F)F)cc1: 0.198
C=C(/C=C/C(=O)O)c1ccc(C(F)(F)F)cc1: 0.000